Computed vibrations (isolated molecules, harmonic)

C#C[C@H]1[C@H](OCC)N[C@H](Cl)[C@@]1(F)C(C)(C)C(=C)B(O)O, C13H20BClFNO3:

Harmonic vibrations (cm^-1): 15, 33, 35, 42, 59, 76, 94, 109, 121, 140, 178, 198, 200, 220, 225, 251, 270, 279, 295, 317, 323, 332, 340, 351, 377, 381, 404, 426, 443, 466, 496, 521, 532, 565, 591, 602, 619, 634, 649, 656, 662, 708, 719, 749, 761, 804, 811, 879, 902, 954, 957, 975, 1012, 1013, 1015, 1028, 1040, 1062, 1068, 1086, 1110, 1119, 1140, 1144, 1159, 1188, 1218, 1225, 1240, 1265, 1276, 1293, 1315, 1337, 1364, 1384, 1391, 1399, 1405, 1410, 1421, 1426, 1427, 1462, 1468, 1496, 1497, 1502, 1505, 1516, 1522, 1524, 1653, 2173, 3026, 3042, 3043, 3046, 3055, 3061, 3105, 3111, 3122, 3130, 3133, 3140, 3143, 3153, 3179, 3212, 3459, 3597, 3843, 3893
Zero-point energy: 203.8 kcal/mol
Entropy at 298.15 K (vibrations below 60 cm^-1 counted as 60): 641.2 J/(mol K)
Rotational constants (GHz): 0.525, 0.227, 0.198

C#C[C@H]1[C@H](P(C)C)[C@H]1S(=O)(=O)NC(=O)c1nncs1, C10H12N3O3PS2:

Harmonic vibrations (cm^-1): 15, 29, 36, 38, 74, 76, 98, 109, 117, 152, 170, 193, 195, 198, 222, 233, 248, 256, 276, 312, 328, 374, 385, 464, 470, 495, 500, 550, 558, 627, 633, 640, 670, 670, 690, 731, 735, 761, 772, 787, 815, 823, 842, 844, 888, 912, 914, 924, 940, 970, 1007, 1053, 1065, 1075, 1106, 1114, 1199, 1209, 1233, 1254, 1290, 1320, 1331, 1336, 1411, 1422, 1424, 1462, 1466, 1468, 1477, 1480, 1498, 1765, 2179, 3028, 3031, 3119, 3119, 3128, 3128, 3143, 3155, 3199, 3246, 3458, 3556
Zero-point energy: 136.8 kcal/mol
Entropy at 298.15 K (vibrations below 60 cm^-1 counted as 60): 619.9 J/(mol K)
Rotational constants (GHz): 0.632, 0.151, 0.145

C#C[C@H]1[C@H](P(C)C)[C@@H]1S(=O)(=O)NC(=O)c1nncs1, C10H12N3O3PS2:

Harmonic vibrations (cm^-1): 23, 30, 35, 62, 76, 80, 99, 102, 114, 149, 175, 184, 193, 202, 208, 239, 247, 252, 282, 304, 329, 354, 444, 462, 469, 487, 495, 541, 557, 588, 631, 635, 668, 670, 679, 698, 728, 763, 765, 808, 818, 826, 843, 860, 891, 905, 914, 923, 932, 966, 1003, 1054, 1066, 1090, 1101, 1106, 1192, 1204, 1254, 1265, 1286, 1308, 1319, 1334, 1415, 1421, 1428, 1458, 1462, 1467, 1476, 1477, 1497, 1763, 2182, 3027, 3029, 3116, 3117, 3124, 3130, 3130, 3165, 3214, 3246, 3462, 3552
Zero-point energy: 136.7 kcal/mol
Entropy at 298.15 K (vibrations below 60 cm^-1 counted as 60): 619.9 J/(mol K)
Rotational constants (GHz): 0.493, 0.193, 0.166